Computed conformers (gas phase, atoms numbered as in the SMILES, hydrogens last, ±0.004 eV)

CC(=O)/C=C/C=C\C=C/[N+](=O)[O-]:

conformer	shape	relative energy (eV)
1	C1-C2-C4-C5 -179°; C4-C5-C6-C7 -180°; C6-C7-C8-C9 179°; C8-C9-N10-O11 3°	0.000
2	C1-C2-C4-C5 1°; C4-C5-C6-C7 -179°; C6-C7-C8-C9 179°; C8-C9-N10-O11 1°	0.015
3	C1-C2-C4-C5 1°; C4-C5-C6-C7 -39°; C6-C7-C8-C9 169°; C8-C9-N10-O11 173°	0.129
4	C1-C2-C4-C5 -177°; C4-C5-C6-C7 40°; C6-C7-C8-C9 -168°; C8-C9-N10-O11 -176°	0.133

O=C(CCO)Cc1ccc(F)cc1:

conformer	shape	relative energy (eV)
1	O1-C2-C3-C4 -10°; C2-C3-C4-O5 65°; C3-C4-O5-H18 -66°; O1-C2-C6-C7 97°; C2-C6-C7-C8 114°; hydrogen bond O5-H···O1 2.16 Å	0.000
2	O1-C2-C3-C4 8°; C2-C3-C4-O5 -64°; C3-C4-O5-H18 66°; O1-C2-C6-C7 117°; C2-C6-C7-C8 110°; hydrogen bond O5-H···O1 2.15 Å	0.017
3	O1-C2-C3-C4 10°; C2-C3-C4-O5 -64°; C3-C4-O5-H18 64°; O1-C2-C6-C7 19°; C2-C6-C7-C8 113°; hydrogen bond O5-H···O1 2.14 Å	0.043
4	O1-C2-C3-C4 -6°; C2-C3-C4-O5 179°; C3-C4-O5-H18 -180°; O1-C2-C6-C7 98°; C2-C6-C7-C8 -66°	0.111